Proton affinities (calculated, gas phase, 298.15 K, ±0.5 kcal/mol)

C=C(CCO)C1CO1:

| ion formed | atom | proton affinity (kcal/mol) |
| --- | --- | --- |
| C=C(CCO)C1C[OH+]1 | O | 213.2 |

CS(=O)(=O)CSCN:

| ion formed | atom | proton affinity (kcal/mol) |
| --- | --- | --- |
| CS(=O)(=O)CSC[NH3+] | N | 222.9 |

Cc1cnccc1Cl:

| ion formed | atom | proton affinity (kcal/mol) |
| --- | --- | --- |
| Cc1c[nH+]ccc1Cl | N | 222.3 |